## Geometry (calculated, isolated molecules, Å, at the energy minimum)

33
C14H11N3O3S2
H -3.8818 0.6097 0.5196
C -2.1690 1.9441 -2.4951
S 1.2059 2.8142 -0.9865
H -0.2679 -1.2630 -2.3989
O -1.5632 -2.6852 -0.2109
C 0.5754 -1.4756 0.6445
H -1.7799 -0.0681 -0.5947
C 0.6808 -1.0688 -1.9320
O -1.3192 0.8303 1.2206
H 1.7981 -0.4948 -3.6164
C 1.7792 2.5109 0.5918
H 1.0299 -1.6848 2.7095
C 2.5008 -0.7964 -0.6695
H 3.4368 -1.1102 2.4055
N 2.8830 -0.4877 -1.9185
O -1.3757 -2.1415 2.2183
C -1.9232 -0.2055 0.4755
H -2.9352 1.9316 -3.2305
C 2.7847 -1.1126 1.5407
C 0.8769 1.8212 1.3471
H -3.8396 -1.1563 0.3426
C -3.3838 -0.3027 0.8401
C -0.3035 1.5235 0.6224
N 1.7616 -0.6652 -2.6267
H 1.0328 1.5107 2.3675
H -3.4879 -0.4161 1.9164
C -1.3089 1.9776 -1.6461
S -1.1442 -1.8074 0.8458
H 2.7661 2.8345 0.8751
N 3.3339 -0.7708 0.3996
C -0.2954 2.0258 -0.6630
C 1.1215 -1.1645 -0.6188
C 1.4113 -1.4568 1.7248
SMILES: C#Cc1sccc1O[C@H](C)S(=O)(=O)c1ccnc2n[nH]cc12

18
C5H11NO
N 1.4774 0.1307 0.6162
C -1.4747 0.5512 0.6080
H 0.0752 -1.5011 0.5621
H -1.8142 -0.3002 1.2111
C 0.4138 -0.6471 -0.0418
H -3.2768 1.6898 0.8506
H -2.2986 2.1566 -0.5466
H 2.9645 -1.4194 0.3241
H 1.5549 0.0071 1.6167
O -0.6903 0.0803 -0.4737
C 2.5026 -0.5756 -0.1913
H -3.2487 0.6689 -0.5939
H 1.3906 -2.0546 -1.4912
H 1.2678 -0.3481 -1.9982
H 3.2801 0.0739 -0.5867
C 1.3880 -1.0227 -1.1557
H -0.8632 1.1970 1.2454
C -2.6484 1.3134 0.0448
SMILES: CCO[C@H]1CCN1